Calculated geometry (gas phase, Å, at the energy minimum)

**CC(=O)C/C=C/C=C/c1ccc(F)cc1, C13H13FO**

28
CC(=O)C/C=C/C=C/c1ccc(F)cc1 C13H13FO
H 2.0406 -0.7448 3.4533
F -4.1902 2.1033 -4.5189
C -3.3778 1.8274 -3.4865
C -1.6999 1.2440 -1.3518
H -0.4740 1.8783 0.3119
C -2.8785 2.8679 -2.7284
C 0.4932 -0.3548 1.3641
C 1.8571 -1.7103 2.9804
C -3.0677 0.5045 -3.2160
H -3.4807 -0.2780 -3.8348
H 3.6958 -0.6381 1.2461
H 0.8122 0.5552 1.8640
H 4.9775 -1.8686 1.4324
H -3.1433 3.8859 -2.9711
H 1.4430 -2.4022 3.7129
C 4.1763 -1.3347 1.9329
C -0.3900 -0.2042 0.2271
H -1.6404 3.3674 -1.0587
C 3.1640 -2.3063 2.4771
C -0.8138 0.9928 -0.2161
C -2.2297 0.2211 -2.1493
C 0.9196 -1.5403 1.8240
H 0.6013 -2.4503 1.3259
H -1.9890 -0.8109 -1.9383
H -0.7028 -1.1172 -0.2667
O 3.3511 -3.5018 2.4906
H 4.5861 -0.7491 2.7572
C -2.0399 2.5639 -1.6631

Rotational constants (GHz): 2.229, 0.152, 0.149

**CC(=O)C/C=C/C=C\c1ccc(F)cc1, C13H13FO**

28
CC(=O)C/C=C/C=C\c1ccc(F)cc1 C13H13FO
H -1.3213 4.3785 -2.4378
C 2.6552 -2.9363 -0.7491
H 0.2828 -3.7710 1.5876
C 0.6973 -3.0198 0.9165
H 3.7210 -3.1295 -0.8128
C -2.5164 2.6416 -2.0939
C -0.9143 2.1471 0.1169
H -0.1780 -0.5722 0.0859
H 0.2290 2.8108 1.8389
C -2.7857 1.5381 -1.3062
H 1.2477 -1.6594 2.5628
C -0.0494 1.9219 1.2848
C 0.7623 -1.6837 1.5925
C -1.4879 3.5200 -1.8047
H -2.2020 0.4600 0.4452
C -1.9802 1.2987 -0.1992
O 2.7541 -4.1670 1.2919
C -0.6976 3.2683 -0.6913
H 2.4535 -1.8695 -0.8426
H -3.6172 0.8945 -1.5517
C 0.3001 -0.5436 1.0584
H 0.1087 3.9473 -0.4485
C 2.1090 -3.4592 0.5525
H 1.0482 0.7505 2.6121
F -3.2895 2.8785 -3.1661
C 0.4437 0.7445 1.7123
H 2.1445 -3.4378 -1.5727
H 0.0826 -2.9513 0.0182

Rotational constants (GHz): 1.216, 0.212, 0.197

**CC(=O)C/C=C\C=C\c1ccc(F)cc1, C13H13FO**

28
CC(=O)C/C=C\C=C\c1ccc(F)cc1 C13H13FO
H -2.1028 -1.5443 -1.5750
C 0.6916 -1.4531 -1.5900
O -1.9958 -1.7591 0.9037
C -1.5955 -2.4773 -1.3362
H -1.2326 -4.0006 1.7831
C 1.0242 1.9373 0.1608
H 2.2658 0.6163 -1.0288
C -0.3214 3.2759 1.6714
C -0.1134 2.1033 0.9624
C -1.2786 -4.0211 0.6993
H -0.3173 -4.3248 0.2860
H 0.1849 -3.3262 -2.3694
C 1.9579 2.9764 0.1116
C 0.6214 4.2866 1.5796
H -2.1333 -3.2949 -1.8168
C 1.2685 0.7205 -0.6124
H 2.8485 2.8577 -0.4912
F 0.4208 5.4235 2.2665
C 0.3705 -0.2540 -0.8460
H -0.8365 1.3041 1.0493
H -0.6329 -0.1661 -0.4497
H 2.4805 4.9664 0.7792
C 1.7647 4.1592 0.8151
H -2.0189 -4.7548 0.3776
C -1.6628 -2.6651 0.1713
H 1.7010 -1.5343 -1.9775
C -0.1658 -2.4633 -1.8188
H -1.1926 3.4116 2.2948

Rotational constants (GHz): 1.376, 0.232, 0.206

**CC(=O)C/C=C/C=C\c1ccc(N)cc1, C13H15NO**

30
CC(=O)C/C=C/C=C\c1ccc(N)cc1 C13H15NO
H 0.3281 1.1948 -1.6022
C -1.2523 0.8268 0.6120
C -3.2273 -2.2379 1.7186
H 3.4826 0.8128 1.2571
O -5.0492 -0.7362 2.0590
C 3.8221 -0.1050 -0.6397
H 5.0402 -1.1300 -2.6726
H -3.3037 -2.9310 0.8796
H -4.4211 0.4048 -0.1076
H 1.6477 -0.0768 -3.2308
H -0.7045 2.3703 2.0137
H 1.6042 2.4602 1.6202
C 1.7796 1.0602 -0.0244
H 4.8091 -0.4585 -0.3707
N 4.0450 -1.1445 -2.8197
C 1.0190 1.8016 0.9883
C -4.0571 -1.0171 1.4250
H 3.8123 -0.9844 -3.7853
C 2.0458 0.1020 -2.2401
C 3.0686 0.6089 0.2780
C -0.3035 1.7294 1.2367
H -0.8677 0.0776 -0.0703
H -3.5776 -2.7202 2.6252
C 3.3166 -0.3741 -1.9134
H -2.9626 1.5953 1.5603
C -3.5581 -0.1168 0.3040
H -2.1775 -1.9610 1.8152
C -2.5681 0.8561 0.8708
H -3.0846 -0.7146 -0.4756
C 1.2945 0.8074 -1.3114

Rotational constants (GHz): 1.218, 0.217, 0.201

**CC(=O)C/C=C/C=C/c1ccccc1, C13H14O**

28
CC(=O)C/C=C/C=C/c1ccccc1 C13H14O
H 1.3736 0.9419 -1.0413
C 3.5650 -0.4517 -0.7405
C -1.2173 0.6412 -0.5595
C -0.1471 -0.3117 -0.3564
O -5.1689 1.1449 1.3339
C -3.4861 2.8016 1.6705
C 2.1516 -2.2683 -0.0545
H 1.1722 -2.6780 0.1488
C -3.6191 1.3721 -0.4638
H 5.6678 -0.8615 -0.8010
H -3.2418 2.2695 -0.9555
H 5.4095 -3.2085 -0.0500
C 1.1385 -0.0410 -0.6444
C -2.5047 0.3864 -0.2822
H 3.1472 -4.1004 0.4187
C 2.2814 -0.9377 -0.4733
H -0.9432 1.6094 -0.9686
H -2.4125 2.6140 1.6689
H -4.4222 0.9399 -1.0597
C 4.6856 -1.2599 -0.5893
H 3.6811 0.5730 -1.0692
C 4.5416 -2.5758 -0.1684
C 3.2683 -3.0758 0.0964
H -2.7798 -0.5807 0.1259
H -0.4275 -1.2762 0.0516
C -4.2011 1.7257 0.8974
H -3.8623 2.8461 2.6873
H -3.6499 3.7613 1.1780

Rotational constants (GHz): 2.369, 0.192, 0.187